**Calculated conformers (gas phase, atoms numbered as in the SMILES, hydrogens last, ±0.1 kcal/mol)**

O=C(O)[C@@]1(Cc2ccccn2)COC[C@@H]2CC[C@H]21

conformer	shape	relative energy (kcal/mol)
1	O1-C2-O3-H19 -175°; O1-C2-C4-C5 -140°; C2-C4-C5-C6 -88°; C4-C5-C6-C7 -122°; hydrogen bond O3-H···N11 1.70 Å	0.00
2	O1-C2-O3-H19 173°; O1-C2-C4-C5 38°; C2-C4-C5-C6 -162°; C4-C5-C6-C7 101°; C2 on C4 axial; C5 on C4 equatorial; C16 on C15 equatorial; C17 on C18 equatorial; hydrogen bond O3-H···O13 1.80 Å	0.52
3	O1-C2-O3-H19 0°; O1-C2-C4-C5 69°; C2-C4-C5-C6 58°; C4-C5-C6-C7 -93°; C2 on C4 axial; C5 on C4 equatorial; C16 on C15 equatorial; C17 on C18 equatorial	1.43
4	O1-C2-O3-H19 -173°; O1-C2-C4-C5 123°; C2-C4-C5-C6 90°; C4-C5-C6-C7 129°; C2 on C4 axial; C5 on C4 equatorial; C16 on C15 equatorial; C17 on C18 equatorial; hydrogen bond O3-H···N11 1.73 Å	1.43
5	O1-C2-O3-H19 1°; O1-C2-C4-C5 105°; C2-C4-C5-C6 -175°; C4-C5-C6-C7 92°; C2 on C4 axial; C5 on C4 equatorial; C16 on C15 equatorial; C17 on C18 equatorial	1.63

O=C(O)[C@@]1(Cc2ccccn2)COC[C@H]2CC[C@H]21

conformer	shape	relative energy (kcal/mol)
1	O1-C2-O3-H19 -176°; O1-C2-C4-C5 132°; C2-C4-C5-C6 88°; C4-C5-C6-C7 121°; C2 on C4 equatorial; C5 on C4 axial; C16 on C15 axial; C17 on C18 axial; hydrogen bond O3-H···N11 1.70 Å	0.00
2	O1-C2-O3-H19 -4°; O1-C2-C4-C5 53°; C2-C4-C5-C6 73°; C4-C5-C6-C7 129°; C2 on C4 equatorial; C5 on C4 axial; C16 on C15 axial; C17 on C18 axial	1.04
3	O1-C2-O3-H19 1°; O1-C2-C4-C5 113°; C2-C4-C5-C6 -58°; C4-C5-C6-C7 91°; C2 on C4 equatorial; C5 on C4 axial; C16 on C15 axial; C17 on C18 axial	1.42
4	O1-C2-O3-H19 -1°; O1-C2-C4-C5 63°; C2-C4-C5-C6 56°; C4-C5-C6-C7 -91°; C2 on C4 equatorial; C5 on C4 axial; C16 on C15 axial; C17 on C18 axial	1.78
5	O1-C2-O3-H19 0°; O1-C2-C4-C5 -107°; C2-C4-C5-C6 -172°; C4-C5-C6-C7 -92°	2.15

O=C(O)[C@@]1(Cl)S[C@@H](/N=C\c2cc(C(F)(F)F)ccc2S)CC[C@@H]1Cl

conformer	shape	relative energy (kcal/mol)
1	O1-C2-O3-H25 0°; O1-C2-C4-Cl5 104°; S6-C7-N8-C9 -94°; N8-C9-C10-C11 -77°; C11-C12-C13-F14 155°; C2 on C4 axial; Cl5 on C4 equatorial; N8 on C7 axial; Cl24 on C23 axial	0.00
2	O1-C2-O3-H25 173°; O1-C2-C4-Cl5 100°; S6-C7-N8-C9 -107°; N8-C9-C10-C11 56°; C11-C12-C13-F14 1°; C2 on C4 axial; Cl5 on C4 equatorial; N8 on C7 axial; Cl24 on C23 axial	1.28
3	O1-C2-O3-H25 0°; O1-C2-C4-Cl5 159°; S6-C7-N8-C9 -94°; N8-C9-C10-C11 97°; C11-C12-C13-F14 -18°; C2 on C4 equatorial; Cl5 on C4 axial; N8 on C7 equatorial; Cl24 on C23 equatorial	1.40
4	O1-C2-O3-H25 -1°; O1-C2-C4-Cl5 103°; S6-C7-N8-C9 -93°; N8-C9-C10-C11 84°; C11-C12-C13-F14 93°; C2 on C4 axial; Cl5 on C4 equatorial; N8 on C7 axial; Cl24 on C23 axial	1.90

O=C(O)[C@@]1(Cl)S[C@@H](/N=C\c2cc(C(F)(F)F)ccc2S)CC[C@H]1Cl

conformer	shape	relative energy (kcal/mol)
1	O1-C2-O3-H25 0°; O1-C2-C4-Cl5 78°; S6-C7-N8-C9 -91°; N8-C9-C10-C11 99°; C11-C12-C13-F14 -7°; C2 on C4 equatorial; Cl5 on C4 axial; N8 on C7 equatorial; Cl24 on C23 axial	0.00
2	O1-C2-O3-H25 -1°; O1-C2-C4-Cl5 -111°; S6-C7-N8-C9 -124°; N8-C9-C10-C11 -53°; C11-C12-C13-F14 142°; C2 on C4 equatorial; Cl5 on C4 axial; N8 on C7 equatorial; Cl24 on C23 axial	0.20
3	O1-C2-O3-H25 -1°; O1-C2-C4-Cl5 118°; S6-C7-N8-C9 -122°; N8-C9-C10-C11 -106°; C11-C12-C13-F14 29°; C2 on C4 axial; Cl5 on C4 equatorial; N8 on C7 axial; Cl24 on C23 equatorial	1.65
4	O1-C2-O3-H25 0°; O1-C2-C4-Cl5 -111°; S6-C7-N8-C9 12°; N8-C9-C10-C11 -93°; C11-C12-C13-F14 20°; C2 on C4 equatorial; Cl5 on C4 axial; N8 on C7 equatorial; Cl24 on C23 axial	2.96
5	O1-C2-O3-H25 -1°; O1-C2-C4-Cl5 -67°; S6-C7-N8-C9 -76°; N8-C9-C10-C11 103°; C11-C12-C13-F14 154°; C2 on C4 axial; Cl5 on C4 equatorial; N8 on C7 axial; Cl24 on C23 equatorial	3.10

O=C(O)[C@@]1(Cl)S[C@H](/N=C/c2cc(C(F)(F)F)ccc2S)CC[C@@H]1Cl

conformer	shape	relative energy (kcal/mol)
1	O1-C2-O3-H25 -177°; O1-C2-C4-Cl5 172°; S6-C7-N8-C9 107°; N8-C9-C10-C11 180°; C11-C12-C13-F14 125°; C2 on C4 equatorial; Cl5 on C4 axial; N8 on C7 axial; Cl24 on C23 equatorial	0.00
2	O1-C2-O3-H25 -3°; O1-C2-C4-Cl5 101°; S6-C7-N8-C9 -7°; N8-C9-C10-C11 180°; C11-C12-C13-F14 103°; C2 on C4 axial; Cl5 on C4 equatorial; N8 on C7 equatorial; Cl24 on C23 axial	2.38
3	O1-C2-O3-H25 -4°; O1-C2-C4-Cl5 101°; S6-C7-N8-C9 98°; N8-C9-C10-C11 -20°; C11-C12-C13-F14 89°; C2 on C4 axial; Cl5 on C4 equatorial; N8 on C7 equatorial; Cl24 on C23 axial	4.65
4	O1-C2-O3-H25 3°; O1-C2-C4-Cl5 -113°; S6-C7-N8-C9 -3°; N8-C9-C10-C11 19°; C11-C12-C13-F14 123°; C2 on C4 axial; Cl5 on C4 equatorial; N8 on C7 equatorial; Cl24 on C23 axial	4.84
5	O1-C2-O3-H25 3°; O1-C2-C4-Cl5 -113°; S6-C7-N8-C9 102°; N8-C9-C10-C11 18°; C11-C12-C13-F14 97°; C2 on C4 axial; Cl5 on C4 equatorial; N8 on C7 equatorial; Cl24 on C23 axial	4.96

O=C(O)[C@@]1(F)C[C@@H]2CCC[C@@H]2N1CN(B(O)O)C1(Br)CCCC1

conformer	shape	relative energy (kcal/mol)
1	O1-C2-O3-H24 -2°; O1-C2-C4-F5 -178°; C11-N12-C13-N14 169°; N12-C13-N14-B15 121°; C13-N14-B15-O16 138°	0.00
2	O1-C2-O3-H24 -1°; O1-C2-C4-F5 -157°; C11-N12-C13-N14 59°; N12-C13-N14-B15 -123°; C13-N14-B15-O16 -170°	4.59
3	O1-C2-O3-H24 0°; O1-C2-C4-F5 -146°; C11-N12-C13-N14 68°; N12-C13-N14-B15 -108°; C13-N14-B15-O16 -13°	4.78
4	O1-C2-O3-H24 -1°; O1-C2-C4-F5 -3°; C11-N12-C13-N14 -145°; N12-C13-N14-B15 62°; C13-N14-B15-O16 130°; hydrogen bond O17-H···N12 2.11 Å	5.17
5	O1-C2-O3-H24 -4°; O1-C2-C4-F5 -141°; C11-N12-C13-N14 79°; N12-C13-N14-B15 70°; C13-N14-B15-O16 -171°	6.18